**Reaction enthalpies from bond strengths, calculated (isolated molecules, 298.15 K, bond dissociation enthalpies in kJ/mol, ±2 kJ/mol)**

CSc1cc(CO)on1 + [H][H] (hydrogen) -> OCc1ccno1 + CS (methanethiol); broken C-S in CSc1cc(CO)on1 384.5, H-H in [H][H] (hydrogen) 435.4; formed C-H in OCc1ccno1 489.4, S-H in CS (methanethiol) 360.3; ΔH 819.9 - 849.7 = -29.8 kJ/mol

SC1CNCCO1 + C (methane) -> CN1CCOC(S)C1 + [H][H] (hydrogen); broken N-H in SC1CNCCO1 400.7, C-H in C (methane) 438.0; formed N-C in CN1CCOC(S)C1 340.6, H-H in [H][H] (hydrogen) 435.4; ΔH 838.7 - 776.0 = 62.7 kJ/mol